Computed reaction thermochemistry (isolated molecules, 298.15 K, ±0.8 kcal/mol):

reaction: type; heat of reaction (kcal/mol)
O=C(O)CC1CN1c1ccc(Cl)cc1 + ClCl → O=C(O)CC1CN1c1ccc(Cl)cc1Cl + Cl: chlorination of the aromatic ring; -28.5
O=C(O)CC1CN1c1ccc(Cl)cc1 + O[N+](=O)[O-] → O=C(O)CC1CN1c1ccc(Cl)cc1[N+](=O)[O-] + O: nitration of the aromatic ring with nitric acid; -24.4
O=C(O)CC1CN1c1ccc(Cl)cc1 + ClCl → O=C(O)CC1(Cl)CN1c1ccc(Cl)cc1 + Cl: chlorination of a saturated carbon; -27.7
O=C(O)CC1CN1c1ccc(Cl)cc1 + ClCl → O=C(O)CC1CN1c1ccc(Cl)c(Cl)c1 + Cl: chlorination of the aromatic ring; -27.4
CC(=O)c1ccc(C2CCC2)o1 + C → CC=O + Cc1ccc(C2CCC2)o1: exchange of groups with methane; 10.0
CC(=O)c1ccc(C2CCC2)o1 + C → CC + O=Cc1ccc(C2CCC2)o1: exchange of groups with methane; 10.1
CC(=O)c1ccc(C2CCC2)o1 + ClCl → CC(=O)c1ccc(C2CCC2Cl)o1 + Cl: chlorination of a saturated carbon; -32.0
CC(=O)c1ccc(C2CCC2)o1 + [H][H] → CC(O)c1ccc(C2CCC2)o1: hydrogenation of the C=O bond; -10.9
N#Cc1ccc(C(Cl)CO)cc1 + C → C#N + Cc1ccc(C(Cl)CO)cc1: exchange of groups with methane; 8.0
N#Cc1ccc(C(Cl)CO)cc1 → C=C(Cl)c1ccc(C#N)cc1 + O: loss of water; 8.2
N#Cc1ccc(C(Cl)CO)cc1 + ClCl → N#Cc1ccc(C(Cl)C(O)Cl)cc1 + Cl: chlorination of a saturated carbon; -31.1
N#Cc1ccc(C(Cl)CO)cc1 + ClCl → N#Cc1ccc(C(Cl)(Cl)CO)cc1 + Cl: chlorination of a saturated carbon; -25.6